Electron affinities of radicals (calculated, isolated molecules, 298.15 K, from a machine-learned potential, ±3 kJ/mol)

radical                       anion                          electron affinity (kJ/mol)
N#Cc1ocnc1C(=O)OC(NN)B([O])O  N#Cc1ocnc1C(=O)OC(NN)B([O-])O  355.8